## Electron affinities of radicals, computed (gas phase, 298.15 K, from a machine-learned potential, ±0.02 eV)

radical: anion | electron affinity (eV)
[CH2]C(=O)OCN(C)C=CCC#N: [CH2-]C(=O)OCN(C)C=CCC#N | 2.236
CC(=O)OCN(C)C=C[CH]C#N: CC(=O)OCN(C)C=C[CH-]C#N | 1.431